Computed positions (Å), relaxed molecules. Atoms in the order of the SMILES, hydrogens last

| atom | x (Å) | y (Å) | z (Å) |
| --- | --- | --- | --- |
| C1 | 3.510 | -0.084 | -3.161 |
| C2 | 2.945 | 0.492 | -2.102 |
| C3 | 1.898 | 1.565 | -2.203 |
| C4 | 2.366 | 2.890 | -1.627 |
| Cl5 | 2.678 | 2.772 | 0.132 |
| N6 | 0.633 | 1.200 | -1.579 |
| C7 | -0.054 | 0.129 | -2.139 |
| C8 | -0.919 | -0.695 | -1.522 |
| C9 | -1.294 | -0.675 | -0.105 |
| C10 | -1.365 | 0.504 | 0.653 |
| C11 | -1.711 | 0.478 | 1.994 |
| C12 | -2.008 | -0.733 | 2.620 |
| O13 | -2.328 | -0.656 | 3.941 |
| C14 | -2.636 | -1.871 | 4.594 |
| C15 | -1.972 | -1.913 | 1.884 |
| C16 | -1.620 | -1.870 | 0.537 |
| H17 | 4.252 | -0.861 | -3.051 |
| H18 | 3.242 | 0.206 | -4.168 |
| H19 | 3.216 | 0.183 | -1.098 |
| H20 | 1.696 | 1.753 | -3.262 |
| H21 | 3.295 | 3.207 | -2.089 |
| H22 | 1.598 | 3.647 | -1.752 |
| H23 | 0.708 | 1.152 | -0.570 |
| H24 | 0.138 | -0.012 | -3.195 |
| H25 | -1.351 | -1.478 | -2.130 |
| H26 | -1.186 | 1.460 | 0.181 |
| H27 | -1.770 | 1.389 | 2.572 |
| H28 | -1.789 | -2.559 | 4.569 |
| H29 | -2.860 | -1.610 | 5.622 |
| H30 | -3.507 | -2.353 | 4.144 |
| H31 | -2.210 | -2.863 | 2.338 |
| H32 | -1.594 | -2.794 | -0.026 |

Bonds of each atom but hydrogen, with their lengths:
C1: C2 1.331, H17 1.080, H18 1.082
C2: C1 1.331, C3 1.503, H19 1.085
C3: C2 1.503, C4 1.519, N6 1.457, H20 1.094
C4: C3 1.519, Cl5 1.790, H21 1.085, H22 1.086
Cl5: C4 1.790
N6: C3 1.457, C7 1.390, H23 1.013
C7: N6 1.390, C8 1.345, H24 1.083
C8: C7 1.345, C9 1.466, H25 1.081
C9: C8 1.466, C10 1.403, C16 1.395
C10: C9 1.403, C11 1.385, H26 1.081
C11: C10 1.385, C12 1.395, H27 1.081
C12: C11 1.395, O13 1.361, C15 1.391
O13: C12 1.361, C14 1.413
C14: O13 1.413, H28 1.092, H29 1.084, H30 1.092
C15: C12 1.391, C16 1.393, H31 1.079
C16: C9 1.395, C15 1.393, H32 1.082

Double bonds: C1=C2, C7=C8
Aromatic bonds: C9:C10, C9:C16, C10:C11, C11:C12, C12:C15, C15:C16

SMILES: C=C[C@H](CCl)N/C=C\c1ccc(OC)cc1

| atom | x (Å) | y (Å) | z (Å) |
| --- | --- | --- | --- |
| C1 | 2.833 | -0.980 | 0.411 |
| C2 | 2.327 | -0.350 | -0.882 |
| C3 | 2.964 | -1.067 | -2.076 |
| C4 | 2.732 | 1.127 | -0.917 |
| C5 | 0.829 | -0.434 | -1.017 |
| C6 | -0.032 | -0.968 | -0.147 |
| C7 | -1.520 | -0.955 | -0.307 |
| Si8 | -2.331 | 0.344 | 0.790 |
| C9 | -1.808 | 0.075 | 2.564 |
| C10 | -1.785 | 2.036 | 0.220 |
| C11 | -4.189 | 0.193 | 0.651 |
| H12 | 2.565 | -2.035 | 0.467 |
| H13 | 2.423 | -0.472 | 1.284 |
| H14 | 3.920 | -0.905 | 0.456 |
| H15 | 2.708 | -2.126 | -2.072 |
| H16 | 4.051 | -0.974 | -2.043 |
| H17 | 2.617 | -0.638 | -3.017 |
| H18 | 3.819 | 1.227 | -0.881 |
| H19 | 2.377 | 1.605 | -1.831 |
| H20 | 2.308 | 1.662 | -0.066 |
| H21 | 0.430 | 0.003 | -1.931 |
| H22 | 0.346 | -1.406 | 0.770 |
| H23 | -1.943 | -1.934 | -0.061 |
| H24 | -1.788 | -0.743 | -1.346 |
| H25 | -2.270 | 0.814 | 3.222 |
| H26 | -2.103 | -0.913 | 2.919 |
| H27 | -0.727 | 0.162 | 2.675 |
| H28 | -2.173 | 2.817 | 0.875 |
| H29 | -2.139 | 2.243 | -0.791 |
| H30 | -0.697 | 2.111 | 0.214 |
| H31 | -4.692 | 0.940 | 1.268 |
| H32 | -4.521 | 0.334 | -0.379 |
| H33 | -4.530 | -0.791 | 0.978 |

Bonds of each atom but hydrogen, with their lengths:
C1: C2 1.525, H12 1.090, H13 1.090, H14 1.091
C2: C1 1.525, C3 1.532, C4 1.532, C5 1.506
C3: C2 1.532, H15 1.090, H16 1.091, H17 1.091
C4: C2 1.532, H18 1.092, H19 1.091, H20 1.091
C5: C2 1.506, C6 1.335, H21 1.089
C6: C5 1.335, C7 1.497, H22 1.084
C7: C6 1.497, Si8 1.884, H23 1.094, H24 1.094
Si8: C7 1.884, C9 1.869, C10 1.867, C11 1.869
C9: Si8 1.869, H25 1.092, H26 1.091, H27 1.090
C10: Si8 1.867, H28 1.091, H29 1.091, H30 1.091
C11: Si8 1.869, H31 1.092, H32 1.091, H33 1.092

Double bond: C5=C6

SMILES: CC(C)(C)/C=C/C[Si](C)(C)C